Calculated reaction energies (gas phase, 298.15 K, ±3 kJ/mol)

reaction: type; heat of reaction (kJ/mol)
- CCCNC(=O)C(C)N + C (methane) -> CC(C)N + CCCNC=O: exchange of groups with methane; 42.2
- CCCNC(=O)C(N)F + ClCl (chlorine) -> CCC(Cl)NC(=O)C(N)F + Cl (hydrogen chloride): chlorination of a saturated carbon; -131.0
- CCCNC(=O)C(N)O + ClCl (chlorine) -> CCC(Cl)NC(=O)C(N)O + Cl (hydrogen chloride): chlorination of a saturated carbon; -131.7
- CCCNC(=O)C(N)S + ClCl (chlorine) -> NC(S)C(=O)NCCCCl + Cl (hydrogen chloride): chlorination of a saturated carbon; -120.9